Geometry, computed (isolated molecules, Å, at the energy minimum):

CC(=O)O/N=C\c1ccco1, C7H7NO3

Rotational constants (GHz): 3.185, 0.569, 0.484

18
CC(=O)O/N=C\c1ccco1
C -3.15 -1.59 -0.12
C -2.45 -0.50 0.64
O -2.92 0.15 1.53
O -1.14 -0.22 0.31
N -0.64 -1.02 -0.74
C 0.57 -0.70 -0.99
C 1.40 0.30 -0.36
C 1.26 1.22 0.64
C 2.51 1.89 0.74
C 3.32 1.34 -0.21
O 2.67 0.37 -0.89
H -3.17 -1.35 -1.18
H -2.62 -2.53 -0.01
H -4.15 -1.67 0.28
H 1.02 -1.27 -1.79
H 0.38 1.38 1.22
H 2.78 2.68 1.42
H 4.34 1.52 -0.50

C[Si](C)(C)CO/C=C\c1ccc(F)cc1, C12H17FOSi

Rotational constants (GHz): 1.048, 0.220, 0.193

32
C[Si](C)(C)CO/C=C\c1ccc(F)cc1
C 0.33 2.40 1.64
Si 1.04 0.83 2.37
C -0.33 -0.27 3.00
C 2.27 1.22 3.71
C 1.95 -0.09 1.00
O 1.00 -0.38 -0.04
C 1.49 -1.09 -1.08
C 0.78 -1.40 -2.17
C -0.60 -1.07 -2.49
C -1.13 -1.51 -3.71
C -2.43 -1.23 -4.10
C -3.22 -0.49 -3.24
F -4.49 -0.20 -3.59
C -2.75 -0.02 -2.02
C -1.44 -0.31 -1.66
H -0.33 2.18 0.81
H 1.13 3.05 1.27
H -0.24 2.96 2.39
H -0.92 0.24 3.77
H -1.00 -0.55 2.19
H 0.08 -1.18 3.44
H 2.73 0.31 4.10
H 3.08 1.86 3.34
H 1.79 1.73 4.54
H 2.39 -1.02 1.37
H 2.77 0.52 0.58
H 2.52 -1.41 -0.98
H 1.31 -1.99 -2.91
H -0.50 -2.09 -4.38
H -2.84 -1.57 -5.04
H -3.40 0.55 -1.38
H -1.06 0.04 -0.71

Sc1ncc(Br)s1, C3H2BrNS2

Rotational constants (GHz): 5.128, 0.533, 0.483

9
Sc1ncc(Br)s1
S -2.10 1.77 -0.43
C -0.77 0.68 -0.09
N -0.30 -0.20 -0.92
C 0.74 -0.89 -0.35
C 1.06 -0.51 0.91
Br 2.41 -1.20 2.00
S 0.02 0.75 1.45
H -2.30 1.24 -1.65
H 1.25 -1.66 -0.91

CC(=O)N[C@H]1OCC[C@]2(S(C)(=O)=O)CNCO[C@@H]12, C10H18N2O5S

Rotational constants (GHz): 0.578, 0.335, 0.318

36
CC(=O)N[C@H]1OCC[C@]2(S(C)(=O)=O)CNCO[C@@H]12
C 3.89 1.49 -0.34
C 2.97 0.61 -1.16
O 3.20 0.32 -2.32
N 1.86 0.16 -0.49
C 1.00 -0.82 -1.06
O 1.22 -2.14 -0.56
C 0.87 -2.30 0.81
C -0.61 -2.02 1.07
C -1.08 -0.67 0.49
S -0.63 0.61 1.73
C -0.68 2.21 0.99
O -1.64 0.55 2.75
O 0.74 0.39 2.13
C -2.60 -0.62 0.30
N -2.92 0.61 -0.41
C -2.27 0.66 -1.71
O -0.87 0.66 -1.55
C -0.49 -0.55 -0.92
H 4.65 0.85 0.11
H 3.36 2.01 0.45
H 4.37 2.20 -1.00
H 1.78 0.37 0.50
H 1.25 -0.86 -2.12
H 1.09 -3.34 1.04
H 1.50 -1.67 1.44
H -0.81 -2.07 2.14
H -1.21 -2.79 0.59
H 0.01 2.24 0.15
H -0.35 2.87 1.80
H -1.69 2.43 0.68
H -3.11 -0.62 1.26
H -2.88 -1.52 -0.26
H -3.92 0.73 -0.51
H -2.55 -0.19 -2.35
H -2.53 1.59 -2.21
H -0.95 -1.38 -1.46

C[Si](C)(C)/C=C/OC[Si](C)(C)C, C9H22OSi2

Rotational constants (GHz): 1.460, 0.230, 0.227

34
C[Si](C)(C)/C=C/OC[Si](C)(C)C
C 1.23 2.91 -2.95
Si 0.72 2.96 -1.16
C 2.05 3.83 -0.17
C -0.89 3.89 -0.99
C 0.51 1.23 -0.53
C -0.67 0.78 -0.06
O -0.97 -0.45 0.42
C 0.09 -1.41 0.44
Si -0.60 -3.02 1.14
C 0.79 -4.26 1.16
C -1.21 -2.69 2.87
C -1.99 -3.59 0.05
H 0.47 2.43 -3.57
H 1.40 3.92 -3.34
H 2.16 2.35 -3.08
H 2.99 3.28 -0.22
H 2.23 4.83 -0.56
H 1.77 3.91 0.88
H -1.22 3.95 0.05
H -0.77 4.91 -1.36
H -1.69 3.43 -1.57
H 1.35 0.55 -0.54
H -1.55 1.40 -0.02
H 0.93 -1.03 1.04
H 0.48 -1.55 -0.58
H 0.45 -5.22 1.54
H 1.19 -4.43 0.16
H 1.62 -3.93 1.80
H -0.41 -2.34 3.52
H -1.63 -3.59 3.32
H -1.99 -1.92 2.86
H -2.76 -2.82 -0.02
H -2.45 -4.50 0.44
H -1.64 -3.81 -0.96